## Conformers of CO[C@H]1CCCCC[C@@]1(OC(F)(F)F)S(N)(=O)=O, computed (isolated molecules, atoms numbered as in the SMILES, hydrogens last, from a machine-learned potential, ±0.004 eV)

conformer	shape	relative energy (eV)
1	C1-O2-C3-C4 83°; C8-C9-O10-C11 -37°; C9-O10-C11-F12 -167°; C8-C9-S15-N16 -158°; C9-S15-N16-H33 -56°; hydrogen bond N16-H···O2 2.12 Å	0.000
2	C1-O2-C3-C4 83°; C8-C9-O10-C11 58°; C9-O10-C11-F12 94°; C8-C9-S15-N16 54°; C9-S15-N16-H33 53°; hydrogen bond N16-H···O2 2.07 Å	0.108
3	C1-O2-C3-C4 84°; C8-C9-O10-C11 178°; C9-O10-C11-F12 -84°; C8-C9-S15-N16 -71°; C9-S15-N16-H33 131°	0.128
4	C1-O2-C3-C4 92°; C8-C9-O10-C11 -171°; C9-O10-C11-F12 65°; C8-C9-S15-N16 -83°; C9-S15-N16-H33 -101°	0.144
5	C1-O2-C3-C4 72°; C8-C9-O10-C11 -170°; C9-O10-C11-F12 -42°; C8-C9-S15-N16 153°; C9-S15-N16-H33 121°	0.156